Computed geometry and vibrations (gas phase, Å, at the energy minimum)

CP(C)c1nccc(-c2ccco2)n1, C10H11N2OP:

25
CP(C)c1nccc(-c2ccco2)n1 C10H11N2OP
H -3.147 -0.104 -0.576
H 0.240 0.931 2.718
C -0.818 1.070 2.593
H 2.828 -0.058 0.751
C -2.955 1.622 2.873
N -0.339 -1.357 -1.946
C -1.743 1.698 3.479
O -2.856 0.992 1.675
C 2.517 -1.177 -2.858
H -3.939 1.951 3.148
C 3.050 -0.074 -0.313
C -1.543 0.660 1.516
N 0.124 -0.352 0.168
H -1.537 2.145 4.434
H 2.272 -0.147 -3.119
C -2.105 -0.361 -0.684
H 2.724 0.865 -0.759
C -1.624 -1.032 -1.795
H -2.290 -1.323 -2.597
H 4.127 -0.182 -0.443
C -1.172 -0.037 0.298
P 2.231 -1.523 -1.081
H 1.907 -1.850 -3.453
H 3.567 -1.365 -3.081
C 0.481 -0.991 -0.949

Vibrational wavenumbers, cm⁻¹: 21, 56, 87, 98, 122, 168, 177, 186, 224, 256, 274, 288, 364, 394, 439, 490, 601, 611, 685, 692, 702, 739, 759, 792, 802, 833, 840, 863, 890, 896, 899, 926, 936, 972, 1000, 1006, 1026, 1095, 1110, 1130, 1193, 1206, 1238, 1259, 1314, 1326, 1329, 1374, 1422, 1461, 1464, 1468, 1472, 1479, 1524, 1580, 1605, 1651, 3035, 3038, 3121, 3123, 3147, 3149, 3175, 3227, 3264, 3279, 3292
Zero-point energy: 506.4 kJ/mol
Entropy at 298.15 K (vibrations below 60 cm^-1 counted as 60): 483.1 J/(mol K)
Rotational constants (GHz): 1.381, 0.345, 0.283

CSC[C@@](C)(C#Cc1csc(N)c1C(=O)O)CB(O)OCCO, C14H20BNO5S2:

43
CSC[C@@](C)(C#Cc1csc(N)c1C(=O)O)CB(O)OCCO C14H20BNO5S2
C 0.556 -2.700 -1.627
O 1.412 2.632 0.290
H 2.017 6.026 -3.627
H -1.800 -5.570 -1.220
O 1.878 4.751 -0.240
H 1.153 0.989 -4.511
H -0.937 -2.579 0.674
C 0.849 -0.359 -1.174
C 1.342 1.835 -3.874
C 1.660 3.608 -0.602
C -1.869 0.036 3.544
S 1.706 3.374 -4.557
H -1.555 -1.396 -0.464
H -2.237 0.987 3.159
B -0.878 -0.529 1.424
C 1.072 0.680 -1.754
C -1.528 -4.536 -1.417
H -0.938 0.225 4.079
O -1.654 -0.887 2.484
N 2.193 5.402 -2.862
O -0.301 0.703 1.439
H 1.422 3.049 1.162
C 1.339 1.858 -2.510
C 0.588 -1.641 -0.502
H -3.811 -0.767 3.925
H 1.524 -2.705 -2.129
H 1.548 -2.910 0.952
C -2.885 -0.579 4.474
H -0.198 -2.432 -2.368
H 2.684 -1.998 -0.058
H -2.105 -3.886 -0.764
O -3.085 0.347 5.530
H 2.103 5.762 -1.922
H -1.746 -4.307 -2.458
H 1.805 -1.180 1.236
C 1.848 4.097 -2.999
C -0.750 -1.588 0.255
S 0.242 -4.403 -1.103
C 1.628 3.175 -1.987
H -3.723 -0.021 6.140
H -2.505 -1.534 4.846
H 0.202 0.920 0.646
C 1.732 -1.950 0.470

Vibrational wavenumbers, cm⁻¹: 8, 22, 33, 39, 50, 54, 68, 76, 79, 90, 104, 116, 119, 146, 160, 185, 192, 195, 224, 227, 237, 241, 253, 260, 289, 314, 331, 341, 350, 362, 386, 397, 421, 479, 503, 516, 519, 530, 542, 557, 581, 606, 614, 650, 671, 698, 723, 725, 733, 740, 783, 802, 818, 824, 845, 862, 865, 874, 935, 978, 985, 994, 1010, 1046, 1065, 1090, 1095, 1114, 1136, 1139, 1162, 1167, 1189, 1223, 1242, 1245, 1252, 1264, 1292, 1312, 1314, 1333, 1358, 1374, 1378, 1388, 1406, 1434, 1455, 1459, 1462, 1477, 1480, 1494, 1505, 1506, 1523, 1525, 1538, 1553, 1632, 1747, 2281, 3010, 3021, 3037, 3045, 3048, 3055, 3062, 3079, 3104, 3110, 3119, 3124, 3136, 3147, 3263, 3523, 3695, 3761, 3768, 3871
Zero-point energy: 885.0 kJ/mol
Entropy at 298.15 K (vibrations below 60 cm^-1 counted as 60): 736.4 J/(mol K)
Rotational constants (GHz): 0.231, 0.115, 0.082

C=C/C=C/C(=O)CCO, C7H10O2:

19
C=C/C=C/C(=O)CCO C7H10O2
H -2.551 -0.839 -2.281
C -1.090 -0.754 -0.680
C 1.174 0.367 0.914
H 3.139 1.207 0.699
H 0.402 0.279 1.682
O 2.009 2.398 1.961
H -2.390 -3.060 -0.167
C 2.368 1.124 1.469
H 1.739 2.906 1.189
O 0.998 2.141 -0.669
C -2.186 -1.364 -1.407
H 2.789 0.574 2.309
H -0.884 0.969 -1.889
C -0.528 0.417 -1.027
C 0.577 1.057 -0.295
C -2.743 -2.525 -1.039
H -3.560 -2.959 -1.595
H 1.466 -0.649 0.635
H -0.727 -1.290 0.190

Vibrational wavenumbers, cm⁻¹: 48, 85, 106, 160, 180, 211, 252, 282, 400, 432, 524, 538, 552, 642, 684, 786, 864, 913, 943, 957, 975, 985, 1037, 1068, 1105, 1166, 1205, 1226, 1268, 1280, 1317, 1324, 1401, 1403, 1434, 1453, 1456, 1511, 1638, 1688, 1714, 3031, 3037, 3085, 3108, 3150, 3160, 3170, 3176, 3248, 3799
Zero-point energy: 413.8 kJ/mol
Entropy at 298.15 K (vibrations below 60 cm^-1 counted as 60): 408.0 J/(mol K)
Rotational constants (GHz): 4.501, 0.646, 0.585

NC[C@@](N)(O)F, C2H7FN2O:

13
NC[C@@](N)(O)F C2H7FN2O
N -0.189 -1.623 -0.697
O -1.038 0.020 1.298
H -0.859 0.235 -1.365
H -1.199 -0.899 1.039
C 0.027 0.419 0.547
H 0.908 0.105 -1.378
F 1.205 -0.116 1.145
H 0.990 2.146 0.240
H 0.676 -2.067 -0.423
H -0.493 -2.042 -1.563
C -0.002 -0.185 -0.846
H -0.103 2.178 1.467
N 0.078 1.829 0.536

Vibrational wavenumbers, cm⁻¹: 141, 229, 263, 312, 373, 418, 486, 528, 610, 642, 766, 836, 866, 943, 1010, 1068, 1117, 1199, 1207, 1311, 1402, 1414, 1500, 1513, 1652, 1659, 3033, 3129, 3530, 3532, 3622, 3625, 3700
Zero-point energy: 284.9 kJ/mol
Entropy at 298.15 K (vibrations below 60 cm^-1 counted as 60): 329.8 J/(mol K)
Rotational constants (GHz): 5.214, 2.850, 2.814

CP(C)[C@@H]1C[C@@H](OCN2CCCCCC2)Cc2c[nH]cc21, C17H29N2OP:

50
CP(C)[C@@H]1C[C@@H](OCN2CCCCCC2)Cc2c[nH]cc21 C17H29N2OP
H 0.975 -0.965 0.898
H -2.845 -0.064 0.696
C 1.633 0.339 -2.902
C -2.235 0.786 1.005
C -0.098 1.974 3.914
H -1.391 -2.289 -3.341
H 0.598 -3.773 -2.803
H 1.301 -0.178 2.459
H -0.241 -2.394 4.449
H -2.445 0.109 -2.878
C -1.160 1.062 -0.040
H 1.454 4.052 1.945
H 0.830 -2.584 -4.057
C 0.176 0.139 -3.301
C -1.607 0.502 2.377
N 0.786 2.992 3.674
H 2.688 -2.918 -2.244
H -1.129 3.182 0.009
C 0.685 -2.700 -2.981
H 0.099 -0.318 -4.298
C 1.917 -2.145 -2.264
H -0.280 1.622 4.914
C 2.498 -0.915 -2.959
O -1.724 1.163 -1.344
H -0.990 -2.538 -1.641
H 1.376 -1.949 2.302
H -0.435 0.245 -0.049
H -2.887 1.662 1.067
C -0.640 -2.068 -2.564
H -0.026 -0.646 4.643
H -0.302 1.118 -3.356
H 1.320 3.466 4.376
C 0.823 3.272 2.334
H 1.632 0.737 -1.884
C 0.853 -1.049 1.976
H -2.406 0.465 3.123
C -0.054 2.424 1.702
H 2.076 1.104 -3.546
H -2.364 -0.807 -1.352
H 1.673 -1.916 -1.224
P -0.919 -1.246 2.430
N -0.544 -0.641 -2.298
H -1.647 -1.374 4.750
C -0.442 2.367 0.254
H 0.424 2.467 -0.401
C -0.637 1.592 2.705
H 3.474 -0.683 -2.528
C -1.837 -0.083 -1.984
H 2.679 -1.176 -4.007
C -0.683 -1.420 4.244

Vibrational wavenumbers, cm⁻¹: 16, 30, 32, 44, 62, 84, 100, 126, 148, 178, 198, 209, 221, 234, 240, 260, 282, 293, 301, 311, 323, 336, 365, 371, 394, 411, 429, 460, 473, 509, 540, 560, 619, 633, 643, 678, 699, 722, 727, 743, 755, 758, 788, 810, 831, 833, 869, 879, 898, 903, 906, 910, 917, 927, 968, 986, 1008, 1017, 1024, 1032, 1051, 1068, 1082, 1105, 1121, 1125, 1131, 1136, 1148, 1155, 1164, 1204, 1210, 1213, 1227, 1231, 1252, 1266, 1275, 1288, 1299, 1308, 1309, 1318, 1326, 1335, 1340, 1346, 1364, 1369, 1388, 1397, 1399, 1402, 1402, 1406, 1416, 1421, 1448, 1465, 1466, 1478, 1480, 1482, 1483, 1485, 1487, 1491, 1495, 1499, 1504, 1514, 1525, 1559, 1616, 2919, 2968, 2975, 3012, 3021, 3022, 3022, 3025, 3026, 3028, 3031, 3032, 3033, 3041, 3061, 3062, 3071, 3078, 3078, 3079, 3086, 3086, 3108, 3113, 3122, 3128, 3258, 3261, 3696
Zero-point energy: 1166.0 kJ/mol
Entropy at 298.15 K (vibrations below 60 cm^-1 counted as 60): 628.1 J/(mol K)
Rotational constants (GHz): 0.434, 0.182, 0.168

CN([C@@H]1CCC[C@@H]2OCC[C@@H]21)[C@@H]1CC[C@@H]1N[C@H]1CCCS1, C17H30N2OS:

51
CN([C@@H]1CCC[C@@H]2OCC[C@@H]21)[C@@H]1CC[C@@H]1N[C@H]1CCCS1 C17H30N2OS
H 2.260 -0.159 -1.355
C -1.110 -2.473 -2.217
C -1.643 -1.164 -1.605
H 0.631 -1.650 0.044
C 0.335 -1.979 -1.936
H 1.090 3.928 2.984
H -1.431 -3.410 -1.769
C -0.545 2.661 -1.520
S -0.762 -4.113 0.656
H -1.806 -1.278 -0.533
H 1.053 -2.177 -2.734
H -1.606 4.522 -1.825
C 1.644 0.738 -1.312
H 0.439 3.135 -1.502
H 2.089 1.424 -0.598
H -2.514 -0.698 -2.062
C -1.347 4.187 0.291
H -0.369 4.674 0.331
H 2.016 -3.844 3.006
C 0.834 -3.676 -0.209
C -0.444 1.887 0.902
H 0.522 2.353 3.559
H -0.654 -3.689 3.022
H -0.717 1.019 1.510
H -1.603 1.061 -0.638
H 1.334 3.132 0.740
H -1.286 -2.515 -3.292
H 2.059 -5.088 0.857
C 1.364 -3.553 2.182
C -0.262 -0.540 -1.882
H -2.391 2.700 1.443
C -1.364 3.044 1.298
H -0.239 -0.112 -2.896
N 0.302 0.353 -0.893
H -2.082 4.934 0.591
O -0.879 3.486 2.565
C 1.902 -4.008 0.833
H -2.595 3.225 -1.182
H 2.836 -3.521 0.561
H 0.085 -5.245 2.609
H 1.623 1.604 1.580
C -0.008 -4.200 2.312
C -0.591 1.470 -0.562
N 0.928 -2.319 -0.657
H 0.913 -4.332 -1.074
H -0.712 2.310 -2.541
H 1.657 1.213 -2.303
C 0.479 3.063 2.730
H 1.270 -2.465 2.198
C -1.604 3.686 -1.125
C 0.899 2.400 1.420

Vibrational wavenumbers, cm⁻¹: 16, 26, 36, 59, 64, 91, 100, 112, 161, 172, 181, 204, 217, 247, 249, 262, 294, 313, 315, 331, 366, 391, 408, 449, 477, 479, 499, 514, 564, 595, 628, 666, 678, 694, 698, 719, 725, 765, 805, 849, 862, 875, 896, 900, 908, 911, 913, 919, 928, 939, 963, 967, 985, 992, 1004, 1018, 1022, 1040, 1048, 1059, 1063, 1092, 1099, 1103, 1117, 1125, 1144, 1152, 1162, 1170, 1178, 1187, 1191, 1205, 1210, 1224, 1232, 1236, 1250, 1258, 1268, 1271, 1275, 1280, 1286, 1300, 1304, 1306, 1310, 1331, 1340, 1341, 1351, 1359, 1364, 1373, 1378, 1382, 1386, 1394, 1404, 1416, 1423, 1458, 1480, 1482, 1488, 1491, 1493, 1499, 1501, 1504, 1507, 1510, 1513, 1521, 1537, 2943, 2968, 3016, 3023, 3030, 3030, 3033, 3038, 3041, 3042, 3046, 3047, 3059, 3060, 3061, 3069, 3075, 3082, 3084, 3089, 3092, 3092, 3096, 3116, 3121, 3122, 3124, 3133, 3152, 3510
Zero-point energy: 1209.4 kJ/mol
Entropy at 298.15 K (vibrations below 60 cm^-1 counted as 60): 612.8 J/(mol K)
Rotational constants (GHz): 0.463, 0.162, 0.140